## Calculated reaction thermochemistry (isolated molecules, 298.15 K, ±0.7 kcal/mol)

reaction	ΔH (kcal/mol)	ΔG (kcal/mol)
Nc1ccc2cc(Cl)oc2c1 + O[N+](=O)[O-] (nitric acid) -> Nc1ccc2c([N+](=O)[O-])c(Cl)oc2c1 + O (water)	-25.4	-24.0
Nc1ccc2cc(Cl)oc2c1 + ClCl (chlorine) -> Nc1cc(Cl)c2cc(Cl)oc2c1 + Cl (hydrogen chloride)	-29.4	-29.0
NC(=O)c1ccc2cc[nH]c2c1 + ClCl (chlorine) -> NC(=O)c1ccc2cc(Cl)[nH]c2c1 + Cl (hydrogen chloride)	-27.4	-27.0
NC(=O)c1ccc2cc[nH]c2c1 + O (water) -> N (ammonia) + O=C(O)c1ccc2cc[nH]c2c1	-0.3	-0.1
COC(=O)C1COC(C(N)=O)C1 + ClCl (chlorine) -> COC(=O)C1COC(Cl)(C(N)=O)C1 + Cl (hydrogen chloride)	-31.1	-31.1
COC(=O)C1COC(C(N)=O)C1 + C (methane) -> COC(=O)C1COC(C)C1 + NC=O (formamide)	8.7	5.7
O=C(O)CCC(O)O + C (methane) -> CC(=O)O (acetic acid) + CCC(O)O	3.8	0.7
O=C(O)CCC(O)O -> O=C(O)CC=CO + O (water)	15.2	4.0
C=CC(NC=CC)NC(C)=O + C=CC=C (1,3-butadiene) -> C=CC(NC(C)=O)NC1CC=CCC1C	-36.1	-20.5
C=CC(NC=CC)NC(C)=O + Br (hydrogen bromide) -> C=CC(NCC(C)Br)NC(C)=O	-13.9	-2.8
N#CCc1ccnc(C=O)n1 + C (methane) -> C#N (hydrogen cyanide) + CCc1ccnc(C=O)n1	7.4	6.8
N#CCc1ccnc(C=O)n1 + O[N+](=O)[O-] (nitric acid) -> N#CCc1cc([N+](=O)[O-])nc(C=O)n1 + O (water)	-24.0	-22.7